## Proton affinities (computed, gas phase, 298.15 K, ±2 kJ/mol)

### C#CCC(=O)C=CCS(C)(=O)=O

ion formed                   atom  proton affinity (kJ/mol)
C#CCC(=[OH+])C=CCS(C)(=O)=O  O     871.4
C#CCC(=O)C=CCS(C)(=O)=[OH+]  O     821.2

### C#CCC(=O)C=CC[N+](=O)[O-]

ion formed                     atom  proton affinity (kJ/mol)
C#CCC(=[OH+])C=CC[N+](=O)[O-]  O     830.7